Conformers, computed (isolated molecules, atoms numbered as in the SMILES, hydrogens last, ±0.4 kJ/mol):

Clc1ncnnc1SCCCCc1cccnc1

conformer	shape	ΔE (kJ/mol)
1	N6-C7-S8-C9 11°; C7-S8-C9-C10 154°; S8-C9-C10-C11 -61°; C9-C10-C11-C12 -63°; C10-C11-C12-C13 76°	0.0
2	N6-C7-S8-C9 4°; C7-S8-C9-C10 77°; S8-C9-C10-C11 -179°; C9-C10-C11-C12 179°; C10-C11-C12-C13 63°	1.7
3	N6-C7-S8-C9 -3°; C7-S8-C9-C10 -78°; S8-C9-C10-C11 178°; C9-C10-C11-C12 -179°; C10-C11-C12-C13 -63°	1.8
4	N6-C7-S8-C9 -2°; C7-S8-C9-C10 -78°; S8-C9-C10-C11 -64°; C9-C10-C11-C12 179°; C10-C11-C12-C13 64°	3.1
5	N6-C7-S8-C9 3°; C7-S8-C9-C10 78°; S8-C9-C10-C11 -180°; C9-C10-C11-C12 66°; C10-C11-C12-C13 173°	4.1

Clc1nnc(/C=C/[C@H]2CC[C@H]3CCC[C@H]32)[nH]1

conformer	shape	ΔE (kJ/mol)
1	N4-C5-C6-C7 -179°; C6-C7-C8-C9 123°	0.0
2	N4-C5-C6-C7 180°; C6-C7-C8-C9 2°	0.4
3	N4-C5-C6-C7 -1°; C6-C7-C8-C9 122°	3.2
4	N4-C5-C6-C7 3°; C6-C7-C8-C9 3°	3.5
5	N4-C5-C6-C7 -179°; C6-C7-C8-C9 4°	4.8